# Calculated bonds broken and formed (isolated molecules, 298.15 K, bond dissociation enthalpies in kJ/mol, ±3 kJ/mol)

CC(=O)COC(=O)c1cccc(Cl)c1 + OO -> O=C(O)COC(=O)c1cccc(Cl)c1 + CO: ΔH -273.3 kJ/mol
  broken: C-C in CC(=O)COC(=O)c1cccc(Cl)c1 358.3, O-O in OO 209.5
  formed: C-O in O=C(O)COC(=O)c1cccc(Cl)c1 457.0, C-O in CO 384.1

O=C(CC1CO1)Oc1ccccc1 + OO -> O=C(CO)Oc1ccccc1 + OC1CO1: ΔH -228.6 kJ/mol
  broken: C-C in O=C(CC1CO1)Oc1ccccc1 383.1, O-O in OO 209.5
  formed: C-O in O=C(CO)Oc1ccccc1 379.7, C-O in OC1CO1 441.5

NC(=O)C1CCCC(O)N1 + OO -> NO + O=C(O)C1CCCC(O)N1: ΔH -93.2 kJ/mol
  broken: N-C in NC(=O)C1CCCC(O)N1 417.5, O-O in OO 209.5
  formed: N-O in NO 265.9, C-O in O=C(O)C1CCCC(O)N1 454.3

C=COC(C=CCO)c1ccc(C)cc1 + C -> C=COC(C)C=CCO + Cc1ccccc1: ΔH 16.3 kJ/mol
  broken: C-C in C=COC(C=CCO)c1ccc(C)cc1 362.5, C-H in C 438.0
  formed: C-C in C=COC(C)C=CCO 311.8, C-H in Cc1ccccc1 472.4